Computed conformers (gas phase, atoms numbered as in the SMILES, hydrogens last, from a machine-learned potential, ±0.1 kcal/mol):

**C1CO[C@@H]2SCN[C@H]2C1**

conformer: shape | relative energy (kcal/mol)
1: S5 on C4 equatorial; N7 on C8 equatorial | 0.00
2: S5 on C4 equatorial; N7 on C8 equatorial | 2.56

**CC/C=C/C=C/C=C/CCO**

1: C1-C2-C3-C4 118°; C3-C4-C5-C6 179°; C5-C6-C7-C8 179°; C7-C8-C9-C10 -108°; C8-C9-C10-O11 63° | 0.00
2: C1-C2-C3-C4 119°; C3-C4-C5-C6 180°; C5-C6-C7-C8 180°; C7-C8-C9-C10 121°; C8-C9-C10-O11 64° | 1.39
3: C1-C2-C3-C4 -119°; C3-C4-C5-C6 180°; C5-C6-C7-C8 180°; C7-C8-C9-C10 -115°; C8-C9-C10-O11 -176° | 1.48
4: C1-C2-C3-C4 118°; C3-C4-C5-C6 -180°; C5-C6-C7-C8 -179°; C7-C8-C9-C10 116°; C8-C9-C10-O11 175° | 1.53
5: C1-C2-C3-C4 0°; C3-C4-C5-C6 180°; C5-C6-C7-C8 180°; C7-C8-C9-C10 -115°; C8-C9-C10-O11 -177° | 1.62

**CC/C=C/C=C\C=C/CCO**

1: C1-C2-C3-C4 -121°; C3-C4-C5-C6 179°; C5-C6-C7-C8 180°; C7-C8-C9-C10 -85°; C8-C9-C10-O11 -59° | 0.00
2: C1-C2-C3-C4 -119°; C3-C4-C5-C6 -178°; C5-C6-C7-C8 178°; C7-C8-C9-C10 95°; C8-C9-C10-O11 60° | 0.09
3: C1-C2-C3-C4 -120°; C3-C4-C5-C6 179°; C5-C6-C7-C8 -180°; C7-C8-C9-C10 -100°; C8-C9-C10-O11 -179° | 0.32
4: C1-C2-C3-C4 0°; C3-C4-C5-C6 -179°; C5-C6-C7-C8 179°; C7-C8-C9-C10 106°; C8-C9-C10-O11 174° | 0.38
5: C1-C2-C3-C4 -118°; C3-C4-C5-C6 -179°; C5-C6-C7-C8 179°; C7-C8-C9-C10 -127°; C8-C9-C10-O11 -61° | 0.61